Bond dissociation enthalpies (calculated, gas phase, 298.15 K, machine-learned potential, ±0.5 kcal/mol):

CN(C)C1CCOC1=O:

bond: radicals formed; bond dissociation enthalpy (kcal/mol)
C-N: [CH3] (methyl radical) + C[N]C1CCOC1=O; 76.8
C-N: C[N]C + O=C1[CH]CCO1; 73.1
C-H: [CH2]N(C)C1CCOC1=O + [H] (hydrogen atom); 93.3
C-H: CN(C)[C]1CCOC1=O + [H] (hydrogen atom); 80.3
C-H: CN(C)C1[CH]COC1=O + [H] (hydrogen atom); 98.7
C-H: CN(C)C1C[CH]OC1=O + [H] (hydrogen atom); 97.1

COCC1COC(=O)C1:

C-O: [CH3] (methyl radical) + [O]CC1COC(=O)C1; 84.6
C-O: C[O] (methoxy radical) + [CH2]C1COC(=O)C1; 87.2
C-C: [CH2]OC + O=C1C[CH]CO1; 86.0
C-H: [CH2]OCC1COC(=O)C1 + [H] (hydrogen atom); 96.8
C-H: CO[CH]C1COC(=O)C1 + [H] (hydrogen atom); 95.0
C-H: COC[C]1COC(=O)C1 + [H] (hydrogen atom); 98.5
C-H: COCC1[CH]OC(=O)C1 + [H] (hydrogen atom); 97.5
C-H: COCC1[CH]C(=O)OC1 + [H] (hydrogen atom); 96.1

CS(=O)C1COC(=O)C1:

C-S: [CH3] (methyl radical) + O=[S]C1COC(=O)C1; 55.2
C-S: C[S]=O + O=C1C[CH]CO1; 51.8
C-H: [CH2]S(=O)C1COC(=O)C1 + [H] (hydrogen atom); 101.1
C-H: CS(=O)[C]1COC(=O)C1 + [H] (hydrogen atom); 99.1
C-H: CS(=O)C1[CH]OC(=O)C1 + [H] (hydrogen atom); 95.1
C-H: CS(=O)C1[CH]C(=O)OC1 + [H] (hydrogen atom); 93.3

CSC1CCOC1=O:

C-S: [CH3] (methyl radical) + O=C1OCCC1[S]; 76.3
C-S: C[S] + O=C1[CH]CCO1; 68.1
C-H: [CH2]SC1CCOC1=O + [H] (hydrogen atom); 95.2
C-H: CS[C]1CCOC1=O + [H] (hydrogen atom); 85.3
C-H: CSC1[CH]COC1=O + [H] (hydrogen atom); 98.8
C-H: CSC1C[CH]OC1=O + [H] (hydrogen atom); 97.9

CSC1COC(=O)C1N:

C-S: [CH3] (methyl radical) + NC1C(=O)OCC1[S]; 74.2
C-S: C[S] + NC1[CH]COC1=O; 72.3
C-N: CSC1[CH]C(=O)OC1 + [NH2] (amino radical); 80.9
C-H: [CH2]SC1COC(=O)C1N + [H] (hydrogen atom); 93.8
C-H: CS[C]1COC(=O)C1N + [H] (hydrogen atom); 92.4
C-H: CSC1[CH]OC(=O)C1N + [H] (hydrogen atom); 96.0
C-H: CSC1COC(=O)[C]1N + [H] (hydrogen atom); 78.1
N-H: CSC1COC(=O)C1[NH] + [H] (hydrogen atom); 100.4

N#CC1C(=O)OCC1F:

C-C: [C]#N + O=C1[CH]C(F)CO1; 111.2
C-F: N#CC1[CH]COC1=O + [F] (fluorine atom); 111.9
C-H: N#C[C]1C(=O)OCC1F + [H] (hydrogen atom); 91.1
C-H: N#CC1C(=O)O[CH]C1F + [H] (hydrogen atom); 98.2
C-H: N#CC1[C](F)COC1=O + [H] (hydrogen atom); 102.7

N#CC1CCOC1=O:

C-C: [C]#N + O=C1[CH]CCO1; 110.2
C-H: N#C[C]1CCOC1=O + [H] (hydrogen atom); 88.2
C-H: N#CC1[CH]COC1=O + [H] (hydrogen atom); 100.5
C-H: N#CC1C[CH]OC1=O + [H] (hydrogen atom); 97.7

N#CC1COC(=O)C1:

C-C: [C]#N + O=C1C[CH]CO1; 115.8
C-H: N#C[C]1COC(=O)C1 + [H] (hydrogen atom); 90.5
C-H: N#CC1[CH]OC(=O)C1 + [H] (hydrogen atom); 98.5
C-H: N#CC1[CH]C(=O)OC1 + [H] (hydrogen atom); 97.6